Conformers (calculated, isolated molecules, atoms numbered as in the SMILES, hydrogens last, machine-learned potential, ±0.4 kJ/mol)

**CC(=O)N[C@@H]1[C@@H](CN)CCC[C@]1(Nc1nncnc1C)P(C)C**

conformer: shape | ΔE (kJ/mol)
1: C1-C2-N4-C5 177°; C2-N4-C5-C6 -141°; C5-C6-C7-N8 -171°; C6-C7-N8-H32 -171°; C11-C12-N13-C14 -54°; N4 on C5 equatorial; C7 on C6 equatorial; N13 on C12 equatorial; P21 on C12 axial; hydrogen bond N13-H···O3 1.97 Å | 0.00
2: C1-C2-N4-C5 172°; C2-N4-C5-C6 -134°; C5-C6-C7-N8 61°; C6-C7-N8-H32 -74°; C11-C12-N13-C14 62° | 35.96
3: C1-C2-N4-C5 -179°; C2-N4-C5-C6 -154°; C5-C6-C7-N8 55°; C6-C7-N8-H32 -176°; C11-C12-N13-C14 70° | 36.54
4: C1-C2-N4-C5 174°; C2-N4-C5-C6 47°; C5-C6-C7-N8 55°; C6-C7-N8-H32 -83°; C11-C12-N13-C14 64°; N4 on C5 equatorial; C7 on C6 equatorial; N13 on C12 equatorial; P21 on C12 axial | 43.30
5: C1-C2-N4-C5 -176°; C2-N4-C5-C6 -108°; C5-C6-C7-N8 -174°; C6-C7-N8-H32 57°; C11-C12-N13-C14 114°; N4 on C5 equatorial; C7 on C6 equatorial; N13 on C12 equatorial; P21 on C12 axial | 49.46

**CS(=O)(=O)CC(=O)N=[N+]=[N-]**

1: C1-S2-C5-C6 69°; S2-C5-C6-O7 -72°; C5-C6-N8-N9 -177° | 0.00
2: C1-S2-C5-C6 83°; S2-C5-C6-O7 110°; C5-C6-N8-N9 178° | 5.82
3: C1-S2-C5-C6 -158°; S2-C5-C6-O7 113°; C5-C6-N8-N9 177° | 14.22

**C[C@@H](CS(C)(=O)=O)OC(=O)COc1ccccc1**

1: C1-C2-C3-S4 179°; C2-C3-S4-C5 -86°; C1-C2-O8-C9 81°; C2-O8-C9-O10 -5°; O8-C9-C11-O12 11° | 0.00
2: C1-C2-C3-S4 62°; C2-C3-S4-C5 72°; C1-C2-O8-C9 80°; C2-O8-C9-O10 5°; O8-C9-C11-O12 19° | 5.85
3: C1-C2-C3-S4 -179°; C2-C3-S4-C5 60°; C1-C2-O8-C9 137°; C2-O8-C9-O10 -8°; O8-C9-C11-O12 25° | 9.49
4: C1-C2-C3-S4 -180°; C2-C3-S4-C5 60°; C1-C2-O8-C9 137°; C2-O8-C9-O10 -7°; O8-C9-C11-O12 35° | 9.52
5: C1-C2-C3-S4 -89°; C2-C3-S4-C5 -77°; C1-C2-O8-C9 160°; C2-O8-C9-O10 0°; O8-C9-C11-O12 -30° | 11.25